**Reaction thermochemistry (computed, isolated molecules, 298.15 K, machine-learned potential, ±2 kJ/mol)**

reaction: type, heat of reaction (kJ/mol), Gibbs energy of reaction (kJ/mol), log10 K
C=CC1CCC(Br)C1 ⇌ C#CC1CCC(Br)C1 + [H][H]: reverse of the hydrogenation of the C#C bond to C=C, 169, 132, -23.2
C#C + CC1CCC(Br)C1 ⇌ C#CC1CCC(Br)C1 + C: reverse of the exchange of groups with methane, -29, -28, 4.9
C#CC1CCC(Cl)(Br)C1 + Cl ⇌ C#CC1CCC(Br)C1 + ClCl: reverse of the chlorination of a saturated carbon, 116, 113, -19.7
C#CC1CCC(Cl)C1 + Br ⇌ C#CC1CCC(Br)C1 + Cl: reverse of the exchange of bromine for chlorine, -8, -7, 1.3
C#C + C#CC1CCC(C)C1 ⇌ C#CC1CCC(C#C)C1 + C: reverse of the exchange of groups with methane, -29, -29, 5.1
C#CC1CC(Cl)C(C#C)C1 + Cl ⇌ C#CC1CCC(C#C)C1 + ClCl: reverse of the chlorination of a saturated carbon, 128, 125, -21.8
C#CC1CCC(C#C)C1Cl + Cl ⇌ C#CC1CCC(C#C)C1 + ClCl: reverse of the chlorination of a saturated carbon, 125, 122, -21.4
C#CC1CCC(C=C)C1 ⇌ C#CC1CCC(C#C)C1 + [H][H]: reverse of the hydrogenation of the C#C bond to C=C, 168, 132, -23.0